Conformers, calculated (gas phase, atoms numbered as in the SMILES, hydrogens last, machine-learned potential, ±0.004 eV)

**C1C[C@@H]2CN[C@@H]3CC[C@H]3C[C@H]2CN1**

| conformer | shape | ΔE (eV) |
| --- | --- | --- |
| 1 | C4 on C3 equatorial; C10 on C11 equatorial | 0.000 |
| 2 | C4 on C3 equatorial; C10 on C11 equatorial | 0.035 |
| 3 | C4 on C3 equatorial; C10 on C11 equatorial | 0.061 |
| 4 | differs in other angles | 0.284 |
| 5 | differs in other angles | 0.351 |

**C=C(C)[C@@H](Nc1ccccc1)C(=O)O**

| conformer | shape | ΔE (eV) |
| --- | --- | --- |
| 1 | C1-C2-C4-N5 129°; C2-C4-N5-C6 -90°; C4-N5-C6-C7 23°; C2-C4-C12-O13 -124°; C4-C12-O14-H27 179°; hydrogen bond N5-H···O13 2.14 Å | 0.000 |
| 2 | C1-C2-C4-N5 -25°; C2-C4-N5-C6 -158°; C4-N5-C6-C7 -25°; C2-C4-C12-O13 79°; C4-C12-O14-H27 -6° | 0.025 |
| 3 | C1-C2-C4-N5 139°; C2-C4-N5-C6 -85°; C4-N5-C6-C7 -159°; C2-C4-C12-O13 -138°; C4-C12-O14-H27 -8°; hydrogen bond N5-H···O13 2.12 Å | 0.047 |
| 4 | C1-C2-C4-N5 -101°; C2-C4-N5-C6 -143°; C4-N5-C6-C7 -31°; C2-C4-C12-O13 76°; C4-C12-O14-H27 -5° | 0.084 |

**C[C@@]1(OCN)C[C@@H](F)NC[C@@H]1C=O**

| conformer | shape | ΔE (eV) |
| --- | --- | --- |
| 1 | C1-C2-O3-C4 -54°; C2-O3-C4-N5 92°; O3-C4-N5-H19 -170°; C10-C11-C12-O13 115°; C1 on C2 axial; O3 on C2 equatorial; F8 on C7 axial; C12 on C11 axial | 0.000 |
| 2 | C1-C2-O3-C4 -62°; C2-O3-C4-N5 -80°; O3-C4-N5-H19 -69°; C10-C11-C12-O13 -98°; C1 on C2 axial; O3 on C2 equatorial; F8 on C7 axial; C12 on C11 axial | 0.026 |
| 3 | C1-C2-O3-C4 64°; C2-O3-C4-N5 -174°; O3-C4-N5-H19 -60°; C10-C11-C12-O13 123°; C1 on C2 equatorial; O3 on C2 axial; F8 on C7 equatorial; C12 on C11 equatorial | 0.054 |
| 4 | C1-C2-O3-C4 57°; C2-O3-C4-N5 172°; O3-C4-N5-H19 61°; C10-C11-C12-O13 145° | 0.059 |
| 5 | C1-C2-O3-C4 54°; C2-O3-C4-N5 171°; O3-C4-N5-H19 61°; C10-C11-C12-O13 142° | 0.106 |

**C[C@@]1(OCN)C[C@@H](F)NC[C@H]1C=O**

| conformer | shape | ΔE (eV) |
| --- | --- | --- |
| 1 | C1-C2-O3-C4 56°; C2-O3-C4-N5 174°; O3-C4-N5-H19 -58°; C10-C11-C12-O13 -5°; C1 on C2 axial; O3 on C2 equatorial; F8 on C7 axial; C12 on C11 equatorial | 0.000 |
| 2 | C1-C2-O3-C4 -176°; C2-O3-C4-N5 114°; O3-C4-N5-H19 61°; C10-C11-C12-O13 -132°; C1 on C2 axial; O3 on C2 equatorial; F8 on C7 axial; C12 on C11 equatorial; hydrogen bond N5-H···O13 2.21 Å | 0.069 |
| 3 | C1-C2-O3-C4 -26°; C2-O3-C4-N5 -174°; O3-C4-N5-H19 60°; C10-C11-C12-O13 13°; C1 on C2 axial; O3 on C2 equatorial; F8 on C7 axial; C12 on C11 equatorial | 0.118 |
| 4 | C1-C2-O3-C4 -173°; C2-O3-C4-N5 94°; O3-C4-N5-H19 -169°; C10-C11-C12-O13 -9°; C1 on C2 axial; O3 on C2 equatorial; F8 on C7 axial; C12 on C11 equatorial | 0.125 |
| 5 | C1-C2-O3-C4 53°; C2-O3-C4-N5 172°; O3-C4-N5-H19 -79°; C10-C11-C12-O13 -4°; C1 on C2 axial; O3 on C2 equatorial; F8 on C7 axial; C12 on C11 equatorial | 0.159 |

**C[C@@]1(OCN)C[C@H](F)NC[C@@H]1C=O**

| conformer | shape | ΔE (eV) |
| --- | --- | --- |
| 1 | C1-C2-O3-C4 61°; C2-O3-C4-N5 155°; O3-C4-N5-H19 -58°; C10-C11-C12-O13 136°; C1 on C2 equatorial; O3 on C2 axial; F8 on C7 axial; C12 on C11 equatorial | 0.000 |
| 2 | C1-C2-O3-C4 59°; C2-O3-C4-N5 175°; O3-C4-N5-H19 59°; C10-C11-C12-O13 75°; C1 on C2 axial; O3 on C2 equatorial; F8 on C7 equatorial; C12 on C11 axial | 0.227 |
| 3 | C1-C2-O3-C4 54°; C2-O3-C4-N5 172°; O3-C4-N5-H19 60°; C10-C11-C12-O13 -14° | 0.253 |
| 4 | C1-C2-O3-C4 -35°; C2-O3-C4-N5 -56°; O3-C4-N5-H19 168°; C10-C11-C12-O13 117° | 0.290 |
| 5 | C1-C2-O3-C4 -55°; C2-O3-C4-N5 91°; O3-C4-N5-H19 -170°; C10-C11-C12-O13 117°; C1 on C2 axial; O3 on C2 equatorial; F8 on C7 equatorial; C12 on C11 axial | 0.327 |

**C[C@@]1(OCN)C[C@H](F)NC[C@H]1C=O**

| conformer | shape | ΔE (eV) |
| --- | --- | --- |
| 1 | C1-C2-O3-C4 60°; C2-O3-C4-N5 154°; O3-C4-N5-H19 -59°; C10-C11-C12-O13 126°; C1 on C2 equatorial; O3 on C2 axial; F8 on C7 axial; C12 on C11 axial | 0.000 |
| 2 | C1-C2-O3-C4 61°; C2-O3-C4-N5 157°; O3-C4-N5-H19 60°; C10-C11-C12-O13 -153°; C1 on C2 equatorial; O3 on C2 axial; F8 on C7 axial; C12 on C11 axial | 0.053 |
| 3 | C1-C2-O3-C4 60°; C2-O3-C4-N5 179°; O3-C4-N5-H19 60°; C10-C11-C12-O13 0°; C1 on C2 axial; O3 on C2 equatorial; F8 on C7 equatorial; C12 on C11 equatorial | 0.183 |
| 4 | C1-C2-O3-C4 166°; C2-O3-C4-N5 168°; O3-C4-N5-H19 60°; C10-C11-C12-O13 -4°; C1 on C2 axial; O3 on C2 equatorial; F8 on C7 equatorial; C12 on C11 equatorial | 0.219 |